**Computed isomers (gas phase, 298.15 K)**

C16H25N3O3S (±0.014 eV):

| isomer | ΔH relative to the lowest isomer listed (eV) |
| --- | --- |
| COC(=O)C[C@H](c1csnn1)[C@H]1[C@H](N)[C@@H](OC)C[C@@H]2CC[C@@]21C | 0.000 |
| COC(=O)C[C@H](c1csnn1)[C@H]1[C@@H](N)[C@H](OC)C[C@@H]2CC[C@@]21C | 0.009 |
| COC(=O)C[C@H](c1csnn1)[C@H]1[C@H](N)[C@@H](OC)C[C@H]2CC[C@@]21C | 0.276 |
| COC(=O)C[C@H](c1csnn1)[C@H]1[C@@H](N)[C@H](OC)C[C@H]2CC[C@@]21C | 0.375 |

C18H21N3O2Si (±0.04 eV):

| isomer | ΔH relative to the lowest isomer listed (eV) |
| --- | --- |
| C[Si](C)(C)c1[nH]nc2ccc(/C(=N/O)OCc3ccccc3)cc12 | 1.301 |
| C[Si](C)(C)c1nc(C(=O)O)cc2c1CC[C@H]2/C=C/c1cccnn1 | 0.000 |

C7H12O3 (±0.009 eV):

| isomer | ΔH relative to the lowest isomer listed (eV) |
| --- | --- |
| CC/C=C/C(=O)OCCO | 0.000 |
| CC/C=C\C(=O)OCCO | 0.097 |